Calculated electron affinities of radicals (gas phase, 298.15 K, from a machine-learned potential, ±2 kJ/mol)

radical,anion,electron affinity (kJ/mol)
[C]#Cc1conc1NC,[C-]#Cc1conc1NC,322
C#Cc1conc1[N]C,C#Cc1conc1[N-]C,209